## Computed heats of reaction (isolated molecules, 298.15 K, ±0.6 kcal/mol)

reaction	type	reaction enthalpy (kcal/mol)	Gibbs energy of reaction (kcal/mol)	log10 K
CC(=O)C1CCC(C)C1 + [H][H] → CC1CCC(C(C)O)C1	hydrogenation of the C=O bond	-13.1	-3.8	2.8
CC(=O)C1CCC(C)C1 + NO → CC(=NO)C1CCC(C)C1 + O	oxime formation	-10.5	-8.8	6.4
CC(=O)C1CCC(C)C1 + ClCl → CC(=O)C1CCC(C)C1Cl + Cl	chlorination of a saturated carbon	-31.5	-30.9	22.6
CC(=O)C1CCC(C)C1 + O → CC1CCC(C(C)(O)O)C1	hydration of the carbonyl group	-5.3	7.1	-5.2